Acidities (computed, gas phase, 298.15 K, machine-learned potential, ±2 kJ/mol):

Nc1nc(=O)[nH]cc1CO:

ion formed: atom | deprotonation enthalpy (kJ/mol)
- Nc1nc(=O)[n-]cc1CO: N | 1429
- [NH-]c1nc(=O)[nH]cc1CO: N | 1449

NC(=O)C(N)C(=O)OCO:

- NC(=O)[C-](N)C(=O)OCO: C | 1419
- [NH-]C(=O)C(N)C(=O)OCO: N | 1466
- [NH-]C(C(N)=O)C(=O)OCO: N | 1546